Calculated heats of reaction (isolated molecules, 298.15 K, ±3 kJ/mol):

| reaction | heat of reaction (kJ/mol) | ΔG (kJ/mol) |
| --- | --- | --- |
| COC(=O)N1CCOC(N)C1 + ClCl → COC(=O)N1CCOC(N)(Cl)C1 + Cl | -141 | -136 |
| COC(=O)N1CCOC(N)C1 + ClCl → NC1CN(C(=O)OCCl)CCO1 + Cl | -122 | -118 |